Geometry of Oc1ncc(Br)cn1, C4H3BrN2O, computed (gas phase, Å, at the energy minimum)

11
Oc1ncc(Br)cn1 C4H3BrN2O
N 1.33 -0.55 0.16
C 1.03 0.74 0.18
N -0.18 1.29 0.04
O 2.06 1.57 0.37
C -0.99 -0.92 -0.19
H 0.53 -2.44 -0.05
H 1.69 2.46 0.37
C -1.19 0.45 -0.15
Br -2.42 -2.11 -0.44
H -2.18 0.88 -0.26
C 0.31 -1.38 -0.03

Rotational constants (GHz): 6.038, 0.666, 0.600